# Computed conformers of CO[C@@H]1C[C@@H](/C=N\O)CN[C@@H]1N(C)C (gas phase, atoms numbered as in the SMILES, hydrogens last, from a machine-learned potential, ±0.1 kcal/mol)

conformer,shape,ΔE (kcal/mol)
1,C1-O2-C3-C4 -63°; C4-C5-C6-N7 -80°; C6-N7-O8-H23 -178°; N10-C11-N12-C13 69°; O2 on C3 axial; C6 on C5 equatorial; N12 on C11 equatorial,0.00
2,C1-O2-C3-C4 -164°; C4-C5-C6-N7 -78°; C6-N7-O8-H23 -179°; N10-C11-N12-C13 54°; O2 on C3 equatorial; C6 on C5 axial; N12 on C11 axial,1.73
3,C1-O2-C3-C4 -81°; C4-C5-C6-N7 -78°; C6-N7-O8-H23 -178°; N10-C11-N12-C13 55°; O2 on C3 equatorial; C6 on C5 axial; N12 on C11 axial,1.77
4,C1-O2-C3-C4 -76°; C4-C5-C6-N7 62°; C6-N7-O8-H23 180°; N10-C11-N12-C13 69°; O2 on C3 axial; C6 on C5 equatorial; N12 on C11 equatorial,2.06
5,C1-O2-C3-C4 -82°; C4-C5-C6-N7 -157°; C6-N7-O8-H23 178°; N10-C11-N12-C13 -43°; O2 on C3 axial; C6 on C5 equatorial; N12 on C11 equatorial,3.50